Calculated positions (Å), relaxed molecules. Atoms in no particular order

Positions:
H1 1.014 0.952 2.147
F2 4.572 0.868 -0.213
H3 -1.077 -0.832 -1.523
C4 1.428 0.923 1.146
H5 0.926 0.248 -0.883
H6 -2.497 -2.773 -0.854
H7 -2.696 0.964 -0.923
H8 -3.545 -0.530 -1.338
C9 0.579 0.304 0.142
H10 -2.288 -2.342 0.842
F11 3.654 2.797 -0.655
H12 -3.364 -0.058 0.351
C13 -0.627 -0.200 0.438
H14 -0.977 -0.144 1.467
H15 2.842 1.060 -1.168
C16 -2.867 -0.067 -0.621
C17 2.646 1.454 0.965
C18 3.370 1.503 -0.329
C19 -1.820 -2.298 -0.143
H20 3.182 1.890 1.797
C21 -1.555 -0.846 -0.540
H22 -0.897 -2.874 -0.106

Bonds of each atom but hydrogen, with their lengths:
F2: C18 1.364
C4: H1 1.084, C9 1.453, C17 1.341
C9: C4 1.453, H5 1.084, C13 1.340
F11: C18 1.364
C13: C9 1.340, H14 1.088, C21 1.495
C16: H7 1.088, H8 1.090, H12 1.092, C21 1.528
C17: C4 1.341, C18 1.484, H20 1.081
C18: F2 1.364, F11 1.364, H15 1.086, C17 1.484
C19: H6 1.091, H10 1.091, C21 1.528, H22 1.089
C21: H3 1.093, C13 1.495, C16 1.528, C19 1.528

Double bonds: C4=C17, C9=C13

C13=C9 E: C21 and C4 on opposite sides
C4=C17 Z: C9 and C18 on the same side

SMILES: CC(C)/C=C/C=C\C(F)F

Atoms in the order of the SMILES: C16, C21, C19, C13, C9, C4, C17, C18, F11, F2

Positions:
C1 1.841 0.757 0.567
H2 -2.707 0.016 -3.329
H3 4.846 0.501 1.590
C4 -0.677 0.298 0.136
H5 1.524 1.540 1.260
C6 0.742 -0.260 0.370
H7 -0.790 1.372 0.248
C8 -1.056 -0.486 1.430
N9 0.242 -0.856 1.612
O10 -1.065 -1.166 -1.727
H11 -4.105 0.761 -2.499
H12 -3.665 -0.940 -2.184
O13 4.106 0.981 1.199
H14 0.662 -1.544 2.215
C15 -3.290 0.054 -2.412
C16 -1.396 -0.205 -1.081
H17 1.014 -1.007 -0.373
O18 -2.480 0.533 -1.330
O19 -2.076 -0.696 2.024
C20 3.076 0.119 1.140
H21 2.102 1.245 -0.373
O22 3.154 -1.022 1.518

Bonds of each atom but hydrogen, with their lengths:
C1: H5 1.093, C6 1.510, C20 1.504, H21 1.091
C4: C6 1.543, H7 1.086, C8 1.560, C16 1.500
C6: C1 1.510, C4 1.543, N9 1.466, H17 1.088
C8: C4 1.560, N9 1.362, O19 1.199
N9: C6 1.466, C8 1.362, H14 1.007
O10: C16 1.204
O13: H3 0.965, C20 1.344
C15: H2 1.087, H11 1.082, H12 1.087, O18 1.434
C16: C4 1.500, O10 1.204, O18 1.335
O18: C15 1.434, C16 1.335
O19: C8 1.199
C20: C1 1.504, O13 1.344, O22 1.205
O22: C20 1.205

Double bonds: C8=O19, O10=C16, C20=O22

SMILES: COC(=O)[C@H]1C(=O)N[C@@H]1CC(=O)O

Atoms in the order of the SMILES: C15, O18, C16, O10, C4, C8, O19, N9, C6, C1, C20, O22, O13

Positions:
N1 1.031 0.375 -0.334
H2 0.210 3.141 -2.118
H3 -0.635 1.200 1.359
C4 -1.316 -0.291 0.046
H5 -0.201 -0.596 -1.735
H6 -0.918 1.715 -1.772
H7 1.007 -3.175 1.822
S8 0.539 -2.263 -0.291
H9 2.008 2.107 -0.903
C10 0.056 2.171 -1.673
C11 0.564 -2.231 1.512
C12 -1.467 0.598 1.025
H13 1.933 -0.070 -0.286
H14 -0.441 -2.150 1.915
H15 -2.153 -0.889 -0.293
H16 -2.428 0.743 1.496
C17 1.058 1.597 -0.998
H18 1.175 -1.410 1.877
C19 -0.020 -0.573 -0.652

Bonds of each atom but hydrogen, with their lengths:
N1: H13 1.007, C17 1.391, C19 1.451
C4: C12 1.331, H15 1.083, C19 1.499
S8: C11 1.803, C19 1.816
C10: H2 1.078, H6 1.080, C17 1.338
C11: H7 1.088, S8 1.803, H14 1.086, H18 1.087
C12: H3 1.080, C4 1.331, H16 1.080
C17: N1 1.391, H9 1.082, C10 1.338
C19: N1 1.451, C4 1.499, H5 1.098, S8 1.816

Double bonds: C4=C12, C10=C17

C19 [C@H]: H5, C4, S8 anticlockwise seen from N1

SMILES: C=CN[C@H](C=C)SC

Atoms in the order of the SMILES: C10, C17, N1, C19, C4, C12, S8, C11

Positions:
O1 1.274 0.182 1.392
H2 0.673 -2.539 0.896
C3 0.160 0.134 0.938
C4 0.513 1.153 -1.828
F5 -0.167 1.200 -2.976
H6 -0.841 2.668 -1.006
F7 0.839 -0.116 -1.597
H8 -1.118 -1.270 -0.024
H9 -1.602 -0.835 1.596
H10 0.296 -2.097 2.400
C11 -0.335 1.752 -0.720
F12 1.634 1.851 -1.989
C13 -0.737 -1.091 0.983
N14 -0.483 1.289 0.443
N15 -0.105 -2.284 1.490

Bonds of each atom but hydrogen, with their lengths:
O1: C3 1.204
C3: O1 1.204, C13 1.519, N14 1.412
C4: F5 1.335, F7 1.330, C11 1.518, F12 1.330
F5: C4 1.335
F7: C4 1.330
C11: C4 1.518, H6 1.085, N14 1.260
F12: C4 1.330
C13: C3 1.519, H8 1.091, H9 1.091, N15 1.442
N14: C3 1.412, C11 1.260
N15: H2 1.012, H10 1.012, C13 1.442

Double bonds: O1=C3, C11=N14

N14=C11 Z: C3 and C4 on the same side

SMILES: NCC(=O)/N=C\C(F)(F)F

Atoms in the order of the SMILES: N15, C13, C3, O1, N14, C11, C4, F12, F7, F5